**Calculated conformers (isolated molecules, atoms numbered as in the SMILES, hydrogens last, ±0.4 kJ/mol)**

CC(=O)/C=C/[C@@H]1C[C@@H]1N:

{"conformer": "1", "shape": "C1-C2-C4-C5 0°; C4-C5-C6-C7 -142°; C7-C8-N9-H19 82°", "delta_e_kj_per_mol": 0.0}
{"conformer": "2", "shape": "C1-C2-C4-C5 -1°; C4-C5-C6-C7 -147°; C7-C8-N9-H19 -139°", "delta_e_kj_per_mol": 10.2}
{"conformer": "3", "shape": "C1-C2-C4-C5 178°; C4-C5-C6-C7 22°; C7-C8-N9-H19 87°", "delta_e_kj_per_mol": 11.7}

CC(=O)/C=C\[C@@H]1C[C@@H]1N:

{"conformer": "1", "shape": "C1-C2-C4-C5 -179°; C4-C5-C6-C7 -140°; C7-C8-N9-H19 81°", "delta_e_kj_per_mol": 0.0}
{"conformer": "2", "shape": "C1-C2-C4-C5 6°; C4-C5-C6-C7 -138°; C7-C8-N9-H19 -159°", "delta_e_kj_per_mol": 9.1}
{"conformer": "3", "shape": "C1-C2-C4-C5 11°; C4-C5-C6-C7 -134°; C7-C8-N9-H19 80°", "delta_e_kj_per_mol": 9.3}

CC(=O)/C=C\[C@@H]1C[C@H]1N:

{"conformer": "1", "shape": "C1-C2-C4-C5 179°; C4-C5-C6-C7 -146°; C7-C8-N9-H19 -87°", "delta_e_kj_per_mol": 0.0}
{"conformer": "2", "shape": "C1-C2-C4-C5 177°; C4-C5-C6-C7 -150°; C7-C8-N9-H19 25°", "delta_e_kj_per_mol": 3.3}
{"conformer": "3", "shape": "C1-C2-C4-C5 2°; C4-C5-C6-C7 -144°; C7-C8-N9-H19 -82°", "delta_e_kj_per_mol": 5.6}

CC(=O)/C=C/[C@@H]1C[C@H]1OC(C)=O:

{"conformer": "1", "shape": "C1-C2-C4-C5 0°; C4-C5-C6-C7 -11°; C7-C8-O9-C10 153°; C8-O9-C10-C11 179°", "delta_e_kj_per_mol": 0.0}
{"conformer": "2", "shape": "C1-C2-C4-C5 -1°; C4-C5-C6-C7 -14°; C7-C8-O9-C10 153°; C8-O9-C10-C11 -179°", "delta_e_kj_per_mol": 0.2}
{"conformer": "3", "shape": "C1-C2-C4-C5 -177°; C4-C5-C6-C7 9°; C7-C8-O9-C10 158°; C8-O9-C10-C11 -179°", "delta_e_kj_per_mol": 4.3}
{"conformer": "4", "shape": "C1-C2-C4-C5 -1°; C4-C5-C6-C7 96°; C7-C8-O9-C10 162°; C8-O9-C10-C11 -178°", "delta_e_kj_per_mol": 5.1}
{"conformer": "5", "shape": "C1-C2-C4-C5 -179°; C4-C5-C6-C7 18°; C7-C8-O9-C10 -93°; C8-O9-C10-C11 179°", "delta_e_kj_per_mol": 5.7}